**Calculated enthalpies of homolysis (isolated molecules, 298.15 K, machine-learned potential, ±2 kJ/mol)**

O=Cc1ccc2cc(C=O)oc2c1

bond	radicals formed	enthalpy of homolysis (kJ/mol)
C-H	O=[C]c1ccc2cc(C=O)oc2c1 + [H]	381
C-H	O=[C]c1cc2ccc(C=O)cc2o1 + [H]	383
C-C	[CH]=O + O=Cc1cc2cc[c]cc2o1	415
C-C	O=Cc1ccc2c[c]oc2c1 + [CH]=O	437
C-H	O=Cc1c[c]c2cc(C=O)oc2c1 + [H]	477
C-H	O=Cc1[c]cc2cc(C=O)oc2c1 + [H]	478
C-H	O=Cc1[c]c2oc(C=O)cc2cc1 + [H]	486
C-H	O=Cc1ccc2[c]c(C=O)oc2c1 + [H]	507

CSc1cc(C)nc(CN)c1

bond	radicals formed	enthalpy of homolysis (kJ/mol)
C-S	[CH3] + Cc1cc([S])cc(CN)n1	298
C-N	[CH2]c1cc(SC)cc(C)n1 + [NH2]	315
C-H	CSc1cc(C)nc([CH]N)c1 + [H]	322
C-S	C[S] + Cc1c[c]cc(CN)n1	363
C-H	[CH2]c1cc(SC)cc(CN)n1 + [H]	382
C-C	CSc1c[c]nc(C)c1 + [CH2]N	384
C-H	[CH2]Sc1cc(C)nc(CN)c1 + [H]	397
C-C	CSc1c[c]nc(CN)c1 + [CH3]	417
N-H	CSc1cc(C)nc(C[NH])c1 + [H]	418
C-H	CSc1[c]c(C)nc(CN)c1 + [H]	471
C-H	CSc1[c]c(CN)nc(C)c1 + [H]	472

OCCc1cccnc1

bond	radicals formed	enthalpy of homolysis (kJ/mol)
C-C	[CH2]O + [CH2]c1cccnc1	316
C-H	OC[CH]c1cccnc1 + [H]	375
C-O	[OH] + [CH2]Cc1cccnc1	398
C-H	O[CH]Cc1cccnc1 + [H]	399
C-C	[CH2]CO + [c]1cccnc1	436
O-H	[O]CCc1cccnc1 + [H]	441
C-H	OCCc1[c]nccc1 + [H]	447
C-H	OCCc1cc[c]nc1 + [H]	450
C-H	OCCc1[c]ccnc1 + [H]	468
C-H	OCCc1c[c]cnc1 + [H]	473